A relaxed molecule: calculated positions (Å); atoms in the order of the SMILES, hydrogens last

# C=CC/C(CSC)=N/C

Bonds of each atom but hydrogen, with their lengths:
C1: C2 1.332, H10 1.082, H11 1.080
C2: C1 1.332, C3 1.501, H12 1.085
C3: C2 1.501, C4 1.510, H13 1.091, H14 1.089
C4: C3 1.510, C5 1.509, N8 1.275
C5: C4 1.509, S6 1.812, H15 1.090, H16 1.088
S6: C5 1.812, C7 1.801
C7: S6 1.801, H17 1.089, H18 1.088, H19 1.088
N8: C4 1.275, C9 1.457
C9: N8 1.457, H20 1.092, H21 1.085, H22 1.092

Angles: C1–C2–C3 124°, C2–C3–C4 111°, C3–C4–C5 116°, C3–C4–N8 118°, C5–C4–N8 126°, C4–C5–S6 112°, C5–S6–C7 100°, C4–N8–C9 120°

C4=N8 Z: C5 and C9 on the same side

C1: at (3.004, 0.728, 1.506)
C2: at (2.487, 0.628, 0.282)
C3: at (1.544, -0.457, -0.150)
C4: at (0.179, 0.108, -0.464)
C5: at (-0.634, 0.562, 0.724)
S6: at (-1.192, -0.829, 1.743)
C7: at (-2.192, -1.724, 0.542)
N8: at (-0.177, 0.179, -1.686)
C9: at (-1.470, 0.757, -2.028)
H10: at (2.774, -0.002, 2.271)
H11: at (3.675, 1.533, 1.769)
H12: at (2.734, 1.373, -0.467)
H13: at (1.456, -1.201, 0.643)
H14: at (1.910, -0.941, -1.054)
H15: at (0.000, 1.148, 1.390)
H16: at (-1.486, 1.173, 0.435)
H17: at (-1.613, -1.957, -0.350)
H18: at (-3.083, -1.160, 0.274)
H19: at (-2.493, -2.653, 1.021)
H20: at (-2.297, 0.278, -1.500)
H21: at (-1.631, 0.633, -3.094)
H22: at (-1.497, 1.826, -1.805)